## Computed conformers (isolated molecules, atoms numbered as in the SMILES, hydrogens last, machine-learned potential, ±0.1 kcal/mol)

### C=CN1CCO[C@@H]([N+](=O)[O-])C1

conformer  shape                               ΔE (kcal/mol)
1          C1-C2-N3-C4 -8°; O6-C7-N8-O9 1°     0.00
2          C1-C2-N3-C4 141°; O6-C7-N8-O9 4°    0.08
3          C1-C2-N3-C4 8°; O6-C7-N8-O9 -169°   3.01
4          C1-C2-N3-C4 -142°; O6-C7-N8-O9 15°  3.06
5          C1-C2-N3-C4 8°; O6-C7-N8-O9 21°     3.59

### CC(=O)[C@@H]1CN(C(C)(C)C)CCO1

conformer  shape                                                                         ΔE (kcal/mol)
1          C1-C2-C4-C5 137°; C5-N6-C7-C8 -60°; C2 on C4 equatorial; C7 on N6 equatorial  0.00
2          C1-C2-C4-C5 130°; C5-N6-C7-C8 57°; C2 on C4 equatorial; C7 on N6 equatorial   0.01
3          C1-C2-C4-C5 122°; C5-N6-C7-C8 54°; C2 on C4 equatorial; C7 on N6 equatorial   0.05
4          C1-C2-C4-C5 -60°; C5-N6-C7-C8 173°; C2 on C4 equatorial; C7 on N6 equatorial  3.58
5          C1-C2-C4-C5 107°; C5-N6-C7-C8 57°                                             6.58

### CC(=O)[C@@H]1CN(C(C)=O)CCO1

conformer  shape                                ΔE (kcal/mol)
1          C1-C2-C4-C5 145°; C5-N6-C7-C8 6°     0.00
2          C1-C2-C4-C5 131°; C5-N6-C7-C8 7°     0.04
3          C1-C2-C4-C5 162°; C5-N6-C7-C8 3°     0.45
4          C1-C2-C4-C5 152°; C5-N6-C7-C8 -176°  1.30

### CC(=O)[C@@H]1CN(CO)CCO1

conformer  shape                                                                                            ΔE (kcal/mol)
1          C1-C2-C4-C5 143°; C5-N6-C7-O8 -66°; N6-C7-O8-H20 79°; C2 on C4 equatorial; C7 on N6 equatorial   0.00
2          C1-C2-C4-C5 137°; C5-N6-C7-O8 168°; N6-C7-O8-H20 -55°; C2 on C4 equatorial; C7 on N6 equatorial  0.08
3          C1-C2-C4-C5 119°; C5-N6-C7-O8 -61°; N6-C7-O8-H20 -79°; C2 on C4 equatorial; C7 on N6 equatorial  0.46
4          C1-C2-C4-C5 130°; C5-N6-C7-O8 68°; N6-C7-O8-H20 53°; C2 on C4 equatorial; C7 on N6 equatorial    0.51

### CC(=O)[C@@H]1CN(N)CCO1

conformer  shape                                                                          ΔE (kcal/mol)
1          C1-C2-C4-C5 137°; C5-N6-N7-H17 76°; C2 on C4 equatorial; N7 on N6 equatorial   0.00
2          C1-C2-C4-C5 124°; C5-N6-N7-H17 -82°; C2 on C4 equatorial; N7 on N6 equatorial  0.56
3          C1-C2-C4-C5 137°; C5-N6-N7-H17 162°; C2 on C4 equatorial; N7 on N6 equatorial  0.57
4          C1-C2-C4-C5 -50°; C5-N6-N7-H17 81°; C2 on C4 axial; N7 on N6 equatorial        2.20
5          C1-C2-C4-C5 125°; C5-N6-N7-H17 66°; C2 on C4 equatorial; N7 on N6 equatorial   2.54

### CC(=O)[C@@H]1CN(S(C)(=O)=O)CCO1

conformer  shape                                                                         ΔE (kcal/mol)
1          C1-C2-C4-C5 156°; C5-N6-S7-C8 -68°; C2 on C4 equatorial; S7 on N6 equatorial  0.00
2          C1-C2-C4-C5 137°; C5-N6-S7-C8 83°; C2 on C4 equatorial; S7 on N6 equatorial   1.21
3          C1-C2-C4-C5 144°; C5-N6-S7-C8 137°; C2 on C4 equatorial; S7 on N6 equatorial  1.98
4          C1-C2-C4-C5 114°; C5-N6-S7-C8 138°; C2 on C4 equatorial; S7 on N6 equatorial  1.98